Isomers (computed, gas phase, 298.15 K, ±0.8 kJ/mol)

**C9H16**

| isomer | ΔH relative to the lowest isomer listed (kJ/mol) |
| --- | --- |
| C=CC[C@H]1C[C@H]1C(C)C | 7 |
| C=CC[C@H]1C[C@@H]1C(C)C | 0 |

**C12H14FNO2**

| isomer | ΔH relative to the lowest isomer listed (kJ/mol) |
| --- | --- |
| O=[N+]([O-])c1ccc([C@@H]2CC[C@@H](F)CC2)cc1 | 2 |
| O=[N+]([O-])c1ccc([C@@H]2CC[C@H](F)CC2)cc1 | 0 |

**C2H2BrF**

| isomer | ΔH relative to the lowest isomer listed (kJ/mol) |
| --- | --- |
| F/C=C\Br | 0 |
| F/C=C/Br | 3 |